**Computed conformers (isolated molecules, atoms numbered as in the SMILES, hydrogens last, from a machine-learned potential, ±0.1 kcal/mol)**

O=[N+]([O-])/C=C/[SiH3]:

conformer: shape, ΔE (kcal/mol)
- 1: O1-N2-C4-C5 -179°, 0.00
- 2: O1-N2-C4-C5 0°, 1.50

O=[N+]([O-])N/C=C\O:

- 1: O1-N2-N4-C5 -27°; N2-N4-C5-C6 60°; C5-C6-O7-H11 -24°; hydrogen bond O7-H···O1 1.85 Å, 0.00
- 2: O1-N2-N4-C5 -27°; N2-N4-C5-C6 115°; C5-C6-O7-H11 -2°, 0.38
- 3: O1-N2-N4-C5 20°; N2-N4-C5-C6 157°; C5-C6-O7-H11 -176°, 0.48
- 4: O1-N2-N4-C5 23°; N2-N4-C5-C6 -80°; C5-C6-O7-H11 178°, 4.68

O=[N+]([O-])O/C=C/C1CC1:

- 1: O1-N2-O4-C5 178°; N2-O4-C5-C6 132°; C5-C6-C7-C8 147°, 0.00
- 2: O1-N2-O4-C5 -2°; N2-O4-C5-C6 137°; C5-C6-C7-C8 97°, 0.84
- 3: O1-N2-O4-C5 179°; N2-O4-C5-C6 139°; C5-C6-C7-C8 -19°, 1.05

O=[N+]([O-])O/C=C\C1CC1:

- 1: O1-N2-O4-C5 179°; N2-O4-C5-C6 -179°; C5-C6-C7-C8 36°, 0.00
- 2: O1-N2-O4-C5 -2°; N2-O4-C5-C6 147°; C5-C6-C7-C8 -45°, 0.01
- 3: O1-N2-O4-C5 2°; N2-O4-C5-C6 -156°; C5-C6-C7-C8 -32°, 0.26

O=[N+]([O-])c1ccc(/C=C\Br)cc1:

- 1: O1-N2-C4-C5 0°; C6-C7-C8-C9 -33°, 0.00
- 2: O1-N2-C4-C5 1°; C6-C7-C8-C9 179°, 0.20

O=[N+]([O-])c1ccc(/C=C\C(F)F)cc1:

- 1: O1-N2-C4-C5 1°; C6-C7-C8-C9 -143°; C8-C9-C10-F11 -99°, 0.00
- 2: O1-N2-C4-C5 179°; C6-C7-C8-C9 38°; C8-C9-C10-F11 -86°, 2.69